Bond dissociation enthalpies, calculated (isolated molecules, 298.15 K, machine-learned potential, ±2 kJ/mol)

CC(=O)Nc1cnc(N)nc1:

bond: radicals formed | bond dissociation enthalpy (kJ/mol)
C-N: acetyl radical, C[C]=O + [NH]c1cnc(N)nc1 | 334.1
C-C: methyl radical, [CH3] + Nc1ncc(N[C]=O)cn1 | 370.5
N-H: CC(=O)[N]c1cnc(N)nc1 + hydrogen atom, [H] | 387.4
C-H: [CH2]C(=O)Nc1cnc(N)nc1 + hydrogen atom, [H] | 409.6
N-H: CC(=O)Nc1cnc([NH])nc1 + hydrogen atom, [H] | 419.3
C-H: CC(=O)Nc1[c]nc(N)nc1 + hydrogen atom, [H] | 440.3
C-N: CC([NH])=O + Nc1nc[c]cn1 | 459.6
C-N: CC(=O)Nc1cn[c]nc1 + amino radical, [NH2] | 463.3

CC(=O)Nc1cnc(S)nc1:

C-N: acetyl radical, C[C]=O + [NH]c1cnc(S)nc1 | 342.1
C-S: CC(=O)Nc1cn[c]nc1 + sulfanyl radical, [SH] | 366.4
C-C: methyl radical, [CH3] + O=[C]Nc1cnc(S)nc1 | 373.1
S-H: CC(=O)Nc1cnc([S])nc1 + hydrogen atom, [H] | 374.0
N-H: CC(=O)[N]c1cnc(S)nc1 + hydrogen atom, [H] | 399.9
C-H: [CH2]C(=O)Nc1cnc(S)nc1 + hydrogen atom, [H] | 409.9
C-H: CC(=O)Nc1[c]nc(S)nc1 + hydrogen atom, [H] | 441.5
C-N: CC([NH])=O + Sc1nc[c]cn1 | 461.5